Computed electron affinities of radicals (isolated molecules, 298.15 K, ±0.02 eV)

| radical | anion | electron affinity (eV) |
| --- | --- | --- |
| NCC1CCC[N]C1N | NCC1CCC[N-]C1N | 1.117 |
| [NH]CC1CCCNC1N | [NH-]CC1CCCNC1N | 1.158 |
| [NH]C1NCCCC1CN | [NH-]C1NCCCC1CN | 1.364 |